A distorted molecule: calculated positions (Å), displacements from the relaxed shape (Å), forces (kcal/mol/Å, ±0.2) and work on the way back, half of force times distance (kcal/mol); atoms in the order of the SMILES, hydrogens last

**C=CCC[C@H](CC=O)SC**

Positions:
C1 1.888 2.608 -0.517
C2 0.522 2.507 -0.293
C3 0.085 1.674 0.911
C4 -0.743 0.565 0.375
C5 0.021 -0.612 -0.456
C6 -0.934 -1.666 -0.972
C7 -1.864 -1.234 -2.081
O8 -1.750 -0.100 -2.573
S9 1.489 -1.256 0.359
C10 0.831 -1.990 1.819
H11 2.676 2.196 0.078
H12 2.236 3.229 -1.355
H13 -0.158 2.879 -0.970
H14 0.924 1.269 1.466
H15 -0.559 2.273 1.566
H16 -1.137 -0.082 1.269
H17 -1.580 0.803 -0.113
H18 0.404 -0.011 -1.210
H19 -1.541 -2.080 -0.139
H20 -0.266 -2.532 -1.346
H21 -2.537 -1.994 -2.386
H22 -0.044 -2.716 1.586
H23 0.422 -1.190 2.580
H24 1.653 -2.515 2.418

Displacements:
C1 0.007 -0.030 0.027
C2 -0.071 0.065 -0.025
C3 -0.002 0.038 0.023
C4 0.001 0.127 -0.056
C5 -0.004 -0.053 -0.024
C6 -0.049 -0.009 -0.009
C7 -0.028 -0.029 -0.043
O8 0.107 -0.002 -0.054
S9 -0.008 -0.009 -0.021
C10 0.049 -0.014 -0.046
H11 0.019 -0.017 -0.003
H12 0.045 0.004 0.041
H13 0.002 0.013 -0.045
H14 -0.007 -0.029 -0.026
H15 -0.018 0.006 0.044
H16 0.021 -0.005 -0.031
H17 0.012 0.008 0.046
H18 -0.047 0.012 0.074
H19 -0.062 0.032 0.025
H20 0.030 -0.059 0.048
H21 -0.003 -0.012 0.013
H22 -0.048 -0.018 -0.039
H23 0.033 0.025 0.044
H24 0.058 -0.019 0.051

Forces:
C1 -57.1 28.0 -26.6
C2 118.6 -33.4 56.5
C3 -13.8 23.9 -30.6
C4 48.7 -135.2 88.6
C5 -30.4 41.7 42.6
C6 19.9 -32.7 3.5
C7 54.9 69.1 8.5
O8 -20.6 -53.2 10.9
S9 7.8 3.6 -11.1
C10 -36.7 -8.2 62.1
H11 -2.6 -7.4 12.8
H12 -3.9 -10.2 5.6
H13 -33.9 20.4 -27.9
H14 4.0 5.9 -0.4
H15 5.7 -0.8 1.3
H16 8.7 29.7 -24.5
H17 -69.9 31.8 -52.4
H18 24.2 10.4 -47.3
H19 5.5 1.7 -9.8
H20 -28.8 23.2 7.9
H21 -26.4 -12.4 -18.1
H22 37.2 24.0 11.4
H23 14.5 -32.1 -35.0
H24 -25.5 12.1 -27.8

Work:
C1 1.0
C2 6.0
C3 -0.1
C4 11.0
C5 1.6
C6 0.4
C7 2.0
O8 1.3
S9 -0.1
C10 2.3
H11 0.0
H12 0.0
H13 -0.7
H14 0.1
H15 0.0
H16 -0.4
H17 1.5
H18 2.3
H19 0.3
H20 0.9
H21 0.0
H22 1.3
H23 0.9
H24 1.6

Sum of the work: 33.1 kcal/mol. Energy above the relaxed shape: 33.6 kcal/mol